**Enthalpies of isomers of C12H12ClF3O2, computed (gas phase, 298.15 K, from a machine-learned potential, ±0.3 kcal/mol)**

isomer: enthalpy above the lowest of these (kcal/mol)
O[C@]1(Cl)C[C@H](OC(F)(F)F)CCc2ccccc21: 0.0
O[C@]1(Cl)C[C@@H](OC(F)(F)F)CCc2ccccc21: 0.9